Computed bond lengths and angles (gas phase, atoms numbered as in the SMILES, hydrogens last)

O=c1ccn([N+](=O)[O-])cc1:

bond: length (Å)
O1=C2: 1.222
C2:C3: 1.464
C3:C4: 1.345
C4:N5: 1.383
N5-N6: 1.413
N6=O7: 1.211
N6-O8: 1.211
N5:C9: 1.383
C9:C10: 1.345
C10:C2: 1.464

angle: value (degrees)
O1-C2-C3: 122.8
O1-C2-C10: 122.8
C3-C2-C10: 114.3
C2-C3-C4: 121.9
C3-C4-N5: 120.0
C4-N5-N6: 119.1
C4-N5-C9: 121.8
N6-N5-C9: 119.1
N5-N6-O7: 116.2
N5-N6-O8: 116.2
O7-N6-O8: 127.5
N5-C9-C10: 120.0
C9-C10-C2: 121.9

NC/C=C\C=C\c1ccccc1:

bond: length (Å)
N1-C2: 1.467
C2-C3: 1.499
C3=C4: 1.345
C4-C5: 1.449
C5=C6: 1.346
C6-C7: 1.463
C7:C8: 1.398
C8:C9: 1.390
C9:C10: 1.389
C10:C11: 1.393
C11:C12: 1.386
C12:C7: 1.401

angle: value (degrees)
N1-C2-C3: 114.0
C2-C3-C4: 126.9
C3-C4-C5: 126.5
C4-C5-C6: 122.2
C5-C6-C7: 126.8
C6-C7-C8: 118.7
C6-C7-C12: 123.1
C8-C7-C12: 118.1
C7-C8-C9: 121.2
C8-C9-C10: 120.0
C9-C10-C11: 119.5
C10-C11-C12: 120.4
C11-C12-C7: 120.8

CN(C)CNC(=O)[C@@H](N)CC#N:

bond: length (Å)
C1-N2: 1.450
N2-C3: 1.453
N2-C4: 1.441
C4-N5: 1.459
N5-C6: 1.348
C6=O7: 1.221
C6-C8: 1.532
C8-N9: 1.454
C8-C10: 1.535
C10-C11: 1.461
C11#N12: 1.156

angle: value (degrees)
C1-N2-C3: 111.1
C1-N2-C4: 112.5
C3-N2-C4: 112.5
N2-C4-N5: 115.6
C4-N5-C6: 122.5
N5-C6-O7: 124.7
N5-C6-C8: 114.5
O7-C6-C8: 120.8
C6-C8-N9: 111.7
C6-C8-C10: 108.5
N9-C8-C10: 115.4
C8-C10-C11: 110.2
C10-C11-N12: 176.5

O=C(O)c1cccc(S(=O)(=O)NCO)c1:

bond: length (Å)
O1=C2: 1.204
C2-O3: 1.346
C2-C4: 1.485
C4:C5: 1.392
C5:C6: 1.390
C6:C7: 1.388
C7:C8: 1.393
C8-S9: 1.761
S9=O10: 1.434
S9=O11: 1.426
S9-N12: 1.639
N12-C13: 1.455
C13-O14: 1.398
C8:C15: 1.387
C15:C4: 1.394

angle: value (degrees)
O1-C2-O3: 122.9
O1-C2-C4: 124.4
O3-C2-C4: 112.7
C2-C4-C5: 118.1
C2-C4-C15: 121.6
C5-C4-C15: 120.3
C4-C5-C6: 120.2
C5-C6-C7: 120.0
C6-C7-C8: 119.2
C7-C8-S9: 119.0
C7-C8-C15: 121.5
S9-C8-C15: 119.5
C8-S9-O10: 106.7
C8-S9-O11: 108.7